Conformers, computed (gas phase, atoms numbered as in the SMILES, hydrogens last, from a machine-learned potential, ±0.1 kcal/mol):

**CC(C)c1cc(C(C)C)[nH]n1**

conformer: shape | ΔE (kcal/mol)
- 1: C1-C2-C4-C5 62°; C5-C6-C7-C8 62° | 0.00
- 2: C1-C2-C4-C5 62°; C5-C6-C7-C8 -118° | 0.13

**CN(C)c1cc(S(C)(=O)=O)cc(Cl)n1**

- 1: C1-N2-C4-C5 168°; C5-C6-S7-C8 97° | 0.00
- 2: C1-N2-C4-C5 -10°; C5-C6-S7-C8 95° | 0.07

**COP(=O)(CNC(C)=O)OC**

- 1: C1-O2-P3-O4 52°; O2-P3-C5-N6 57°; P3-C5-N6-C7 90°; C5-N6-C7-C8 -171°; O2-P3-O10-C11 169° | 0.00
- 2: C1-O2-P3-O4 52°; O2-P3-C5-N6 57°; P3-C5-N6-C7 91°; C5-N6-C7-C8 -172°; O2-P3-O10-C11 170° | 0.01
- 3: C1-O2-P3-O4 -56°; O2-P3-C5-N6 162°; P3-C5-N6-C7 99°; C5-N6-C7-C8 -175°; O2-P3-O10-C11 -169° | 0.90
- 4: C1-O2-P3-O4 -177°; O2-P3-C5-N6 70°; P3-C5-N6-C7 -100°; C5-N6-C7-C8 170°; O2-P3-O10-C11 -81° | 0.91
- 5: C1-O2-P3-O4 -36°; O2-P3-C5-N6 -162°; P3-C5-N6-C7 -159°; C5-N6-C7-C8 -177°; O2-P3-O10-C11 78° | 1.70

**OB(O)[C@@H]1CCc2ccc([C@@H](O)c3cnccn3)cc21**

- 1: H21-O1-B2-O3 178°; O1-B2-O3-H22 0°; O1-B2-C4-C5 131°; C9-C10-C11-O12 137°; C10-C11-O12-H31 -50° | 0.00
- 2: H21-O1-B2-O3 180°; O1-B2-O3-H22 2°; O1-B2-C4-C5 15°; C9-C10-C11-O12 148°; C10-C11-O12-H31 -49° | 1.89
- 3: H21-O1-B2-O3 180°; O1-B2-O3-H22 1°; O1-B2-C4-C5 11°; C9-C10-C11-O12 -37°; C10-C11-O12-H31 -49° | 1.93
- 4: H21-O1-B2-O3 179°; O1-B2-O3-H22 180°; O1-B2-C4-C5 136°; C9-C10-C11-O12 148°; C10-C11-O12-H31 171° | 3.28
- 5: H21-O1-B2-O3 -1°; O1-B2-O3-H22 3°; O1-B2-C4-C5 15°; C9-C10-C11-O12 160°; C10-C11-O12-H31 -177° | 4.62

**CS[C@@H](O)/C=C/c1ccco1**

- 1: C1-S2-C3-O4 -66°; S2-C3-O4-H16 -47°; S2-C3-C5-C6 -118°; C5-C6-C7-C8 179° | 0.00
- 2: C1-S2-C3-O4 66°; S2-C3-O4-H16 50°; S2-C3-C5-C6 -126°; C5-C6-C7-C8 178° | 0.80
- 3: C1-S2-C3-O4 60°; S2-C3-O4-H16 56°; S2-C3-C5-C6 115°; C5-C6-C7-C8 -180° | 1.93
- 4: C1-S2-C3-O4 -67°; S2-C3-O4-H16 -45°; S2-C3-C5-C6 102°; C5-C6-C7-C8 -179° | 1.96
- 5: C1-S2-C3-O4 64°; S2-C3-O4-H16 53°; S2-C3-C5-C6 -128°; C5-C6-C7-C8 -4° | 2.10

**CS[C@@H](O)/C=C\c1ccco1**

- 1: C1-S2-C3-O4 -70°; S2-C3-O4-H16 -47°; S2-C3-C5-C6 88°; C5-C6-C7-C8 -21° | 0.00
- 2: C1-S2-C3-O4 -65°; S2-C3-O4-H16 -49°; S2-C3-C5-C6 83°; C5-C6-C7-C8 180° | 0.07
- 3: C1-S2-C3-O4 62°; S2-C3-O4-H16 51°; S2-C3-C5-C6 95°; C5-C6-C7-C8 176° | 0.35
- 4: C1-S2-C3-O4 61°; S2-C3-O4-H16 64°; S2-C3-C5-C6 156°; C5-C6-C7-C8 21° | 0.42
- 5: C1-S2-C3-O4 63°; S2-C3-O4-H16 63°; S2-C3-C5-C6 -85°; C5-C6-C7-C8 -179° | 0.43